## Reaction enthalpies from bond strengths, computed (isolated molecules, 298.15 K, bond dissociation enthalpies in kcal/mol, ±0.6 kcal/mol)

NCCC(=O)Nc1ccccc1 + O → Oc1ccccc1 + NCCC(N)=O; broken C-N in NCCC(=O)Nc1ccccc1 111.8, O-H in O 118.6; formed C-O in Oc1ccccc1 111.3, N-H in NCCC(N)=O 113.0; ΔH 230.4 - 224.3 = 6.1 kcal/mol

c1ccc(Cc2cc(C3CO3)[nH]n2)cc1 + ClCl → ClC1OC1c1cc(Cc2ccccc2)n[nH]1 + Cl; broken C-H in c1ccc(Cc2cc(C3CO3)[nH]n2)cc1 103.9, Cl-Cl in ClCl 57.8; formed C-Cl in ClC1OC1c1cc(Cc2ccccc2)n[nH]1 88.5, H-Cl in Cl 103.0; ΔH 161.7 - 191.5 = -29.8 kcal/mol

C=CCN(C)C(=O)CC(=O)O + ClCl → C=CC(Cl)N(C)C(=O)CC(=O)O + Cl; broken C-H in C=CCN(C)C(=O)CC(=O)O 84.0, Cl-Cl in ClCl 57.8; formed C-Cl in C=CC(Cl)N(C)C(=O)CC(=O)O 67.1, H-Cl in Cl 103.0; ΔH 141.8 - 170.1 = -28.3 kcal/mol